## Computed heats of reaction (gas phase, 298.15 K, ±0.019 eV)

reaction	type	reaction enthalpy (eV)	Gibbs energy of reaction (eV)
CC=CC=N + C -> C=N + CC=CC	exchange of groups with methane	0.500	0.438
CC=CC=N + Cl -> CCC(Cl)C=N	addition of hydrogen chloride to the C=C bond	-0.446	0.007
CC=CC=N + O -> CC(O)CC=N	addition of water to the C=C bond	-0.425	0.086
CC=CC=N + ClCl -> N=CC=CCCl + Cl	chlorination of a saturated carbon	-1.151	-1.141
CC=CC=N + BrBr -> CC(Br)C(Br)C=N	addition of bromine to the C=C bond	-1.018	-0.529
CC=CC=N + C=CC=C -> CC1CC=CCC1C=N	Diels-Alder reaction with 1,3-butadiene	-1.534	-0.901
CC=CC=N + Br -> CC(Br)CC=N	addition of hydrogen bromide to the C=C bond	-0.567	-0.112
CC=CC=N + Cl -> CC(Cl)CC=N	addition of hydrogen chloride to the C=C bond	-0.516	-0.047
CNCS + ClCl -> CNC(S)Cl + Cl	chlorination of a saturated carbon	-1.372	-1.348
CNCS + ClCl -> SCNCCl + Cl	chlorination of a saturated carbon	-1.411	-1.390